A relaxed molecule: calculated positions (Å); atoms in the order of the SMILES, hydrogens last

C=C(C)C(CF)(OC)OC

23
C=C(C)C(CF)(OC)OC
C 1.772 -0.901 -1.106
C 0.730 -0.072 -1.060
C 0.185 0.599 -2.287
C 0.019 0.249 0.242
C 0.082 1.738 0.566
F 1.389 2.122 0.774
O 0.589 -0.540 1.245
C 0.111 -0.300 2.558
O -1.374 0.030 0.135
C -1.729 -1.310 -0.168
H 2.159 -1.366 -0.214
H 2.254 -1.115 -2.050
H -0.894 0.466 -2.366
H 0.655 0.188 -3.177
H 0.378 1.673 -2.274
H -0.329 2.315 -0.259
H -0.492 1.947 1.466
H -0.977 -0.230 2.578
H 0.428 -1.150 3.155
H 0.548 0.608 2.976
H -1.289 -1.635 -1.112
H -2.812 -1.325 -0.244
H -1.406 -1.989 0.621